Geometry (computed, gas phase, Å, at the energy minimum)

16
C5H7FO2S
H -1.146 -1.996 2.417
H -0.480 2.709 -1.680
H 1.584 -0.265 -0.162
F 1.199 1.942 -3.198
H -0.335 0.359 1.771
O 1.671 0.237 -1.912
H -1.301 -3.282 1.206
C -0.030 1.826 -1.252
C -0.479 1.373 -0.073
H 0.288 -2.547 1.508
S -1.138 -1.181 0.146
H -1.301 1.927 0.365
C -0.781 -2.361 1.460
O 1.293 -0.136 0.753
C 1.019 1.219 -2.080
C -0.062 0.175 0.732

Structure: CS[C@@H](O)/C=C\C(=O)F